## Reaction thermochemistry (computed, isolated molecules, 298.15 K, machine-learned potential, ±3 kJ/mol)

reaction: reaction enthalpy (kJ/mol), ΔG (kJ/mol), log10 K
C=Cc1ccc2ccc(S)cc2n1 = C#Cc1ccc2ccc(S)cc2n1 + hydrogen ([H][H]): 184, 147, -25.7
C#Cc1ccc2cc(Cl)c(S)cc2n1 + hydrogen chloride (Cl) = C#Cc1ccc2ccc(S)cc2n1 + chlorine (ClCl): 119, 115, -20.2
C#Cc1ccc2cc([N+](=O)[O-])c(S)cc2n1 + water (O) = C#Cc1ccc2ccc(S)cc2n1 + nitric acid (O[N+](=O)[O-]): 110, 102, -17.8
C#Cc1cc(Cl)c2ccc(S)cc2n1 + hydrogen chloride (Cl) = C#Cc1ccc2ccc(S)cc2n1 + chlorine (ClCl): 121, 119, -20.9
C#Cc1ccc2ccc(SCCl)cc2n1 + hydrogen chloride (Cl) = C#Cc1ccc2ccc(SC)cc2n1 + chlorine (ClCl): 104, 101, -17.7
C#Cc1ccc2cc([N+](=O)[O-])c(SC)cc2n1 + water (O) = C#Cc1ccc2ccc(SC)cc2n1 + nitric acid (O[N+](=O)[O-]): 95, 90, -15.8
C#Cc1ccc2ccc(SC)c(Cl)c2n1 + hydrogen chloride (Cl) = C#Cc1ccc2ccc(SC)cc2n1 + chlorine (ClCl): 101, 99, -17.3
C=Cc1ccc2ccc(SC)cc2n1 = C#Cc1ccc2ccc(SC)cc2n1 + hydrogen ([H][H]): 184, 146, -25.6